Conformers, calculated (isolated molecules, atoms numbered as in the SMILES, hydrogens last, from a machine-learned potential, ±0.4 kJ/mol)

O[C@@H](C1CCC1)[C@H](O)Cc1cccs1:

conformer	shape	ΔE (kJ/mol)
1	H15-O1-C2-C3 -177°; O1-C2-C3-C4 44°; O1-C2-C7-O8 58°; C2-C7-O8-H25 -167°; C2-C7-C9-C10 172°	0.00
2	H15-O1-C2-C3 48°; O1-C2-C3-C4 -56°; O1-C2-C7-O8 -60°; C2-C7-O8-H25 49°; C2-C7-C9-C10 -63°; hydrogen bond O8-H···O1 2.23 Å	5.38
3	H15-O1-C2-C3 60°; O1-C2-C3-C4 -55°; O1-C2-C7-O8 175°; C2-C7-O8-H25 -75°; C2-C7-C9-C10 63°	6.17
4	H15-O1-C2-C3 -83°; O1-C2-C3-C4 -51°; O1-C2-C7-O8 -57°; C2-C7-O8-H25 175°; C2-C7-C9-C10 -177°; hydrogen bond O1-H···O8 2.18 Å	6.23
5	H15-O1-C2-C3 56°; O1-C2-C3-C4 51°; O1-C2-C7-O8 -57°; C2-C7-O8-H25 47°; C2-C7-C9-C10 -57°; hydrogen bond O8-H···O1 2.20 Å	8.32

C#C[C@]1(S)C[C@H](F)CO1:

conformer	shape	ΔE (kJ/mol)
1	C2-C3-S4-H11 57°	0.00
2	C2-C3-S4-H11 -67°	9.10
3	C2-C3-S4-H11 -43°	12.05

CC(=O)Oc1ccc2cc(Br)oc2c1:

conformer	shape	ΔE (kJ/mol)
1	C1-C2-O4-C5 -180°; C2-O4-C5-C6 -73°	0.00
2	C1-C2-O4-C5 -1°; C2-O4-C5-C6 -92°	16.10